Deprotonation enthalpies of Sc1nc2ccccc2[nH]1 (calculated, gas phase, 298.15 K, machine-learned potential, ±2 kJ/mol):

ion formed: atom; deprotonation enthalpy (kJ/mol)
- [S-]c1nc2ccccc2[nH]1: S; 1368
- Sc1nc2ccccc2[n-]1: N; 1400